Conformers of COC(=O)Nc1cccc2onc(NC(=O)Nc3ncco3)c12, calculated (gas phase, atoms numbered as in the SMILES, hydrogens last, ±0.004 eV):

conformer: shape | ΔE (eV)
1: C1-O2-C3-O4 -1°; O2-C3-N5-C6 2°; C3-N5-C6-C7 38°; N12-C13-N14-C15 128°; C13-N14-C15-O16 11°; hydrogen bond N5-H···O16 1.84 Å; hydrogen bond N14-H···N19 1.93 Å | 0.000
2: C1-O2-C3-O4 0°; O2-C3-N5-C6 175°; C3-N5-C6-C7 -20°; N12-C13-N14-C15 -128°; C13-N14-C15-O16 -15°; hydrogen bond N5-H···O16 1.83 Å | 0.094
3: C1-O2-C3-O4 0°; O2-C3-N5-C6 4°; C3-N5-C6-C7 38°; N12-C13-N14-C15 24°; C13-N14-C15-O16 -10°; hydrogen bond N14-H···N19 1.89 Å | 0.132